Computed forces (±0.009 eV/Å), one bond to hydrogen stretched or pressed. Atoms in the order of the SMILES, hydrogens last

molecule                                    bond     relaxed length (Å)  length (Å)  force on H, away from its neighbour (eV/Å)  energy above the relaxed shape (eV)
C[Si](C)(C)[C@@H]1C(=O)NC(=O)[C@H]1CC(=O)O  C1–H17   1.091               1.200       -2.623                                      0.159
Fc1ccc(CC[C@@H](Cl)c2ccncc2)cc1             C11–H25  1.081               1.190       -2.766                                      0.165